Reaction enthalpies from bond strengths (calculated, gas phase, 298.15 K, bond dissociation enthalpies in kJ/mol, ±2 kJ/mol)

CC(C)(C)C1CN(Br)CCO1 + N → NBr + CC(C)(C)C1CNCCO1: ΔH 30.3 kJ/mol
  broken: Br-N in CC(C)(C)C1CN(Br)CCO1 194.3, N-H in N 448.6
  formed: Br-N in NBr 217.8, N-H in CC(C)(C)C1CNCCO1 394.8

CC(C)(C)C1CN(C(F)(F)F)CCO1 + N → CC(C)(C)N + FC(F)(F)N1CCOCC1: ΔH 31.1 kJ/mol
  broken: C-C in CC(C)(C)C1CN(C(F)(F)F)CCO1 349.7, N-H in N 448.6
  formed: C-N in CC(C)(C)N 359.0, C-H in FC(F)(F)N1CCOCC1 408.2